Isomers (calculated, gas phase, 298.15 K, machine-learned potential, ±0.2 kcal/mol):

C5H7ClF2:

isomer: ΔH relative to the lowest isomer listed (kcal/mol)
- F[C@@H]1C[C@H](Cl)C[C@@H]1F: 2.7
- F[C@@H]1C[C@@H](Cl)C[C@@H]1F: 1.5
- F[C@@H]1CC(Cl)C[C@H]1F: 0.0

C15H24BN5O2:

- CC(C)[C@@]1(C)CNc2[nH]c(B(O)O)nc2[C@@H]1CCc1c[nH]cn1: 5.5
- CC(C)[C@@]1(C)CNc2[nH]c(B(O)O)nc2[C@H]1CCc1c[nH]cn1: 0.0

C11H11NO3:

- O=C(O)C/C=N\C(=O)Cc1ccccc1: 0.0
- O=C(O)C/C=N/C(=O)Cc1ccccc1: 0.6

C9H17NO:

- CCC/N=C(/CC1CC1)OC: 4.6
- CCC/N=C(\CC1CC1)OC: 0.0